Geometry (computed, isolated molecules, Å, at the energy minimum)

30
C11H16N2O
C -0.954 -0.019 -0.259
N -1.571 2.131 -2.034
C -1.115 -3.261 1.539
H -3.516 -2.571 1.150
H -0.708 -2.881 2.484
H 1.135 -2.446 0.829
H -1.969 -3.897 1.758
C 1.722 -0.573 0.014
C 0.001 0.922 -0.653
C 2.457 1.640 -0.892
H 2.774 -0.809 0.125
C -2.896 -1.730 0.853
H 3.311 1.068 -1.261
H -1.843 2.973 -2.509
C 2.892 2.494 0.298
H -0.358 -3.882 1.064
H 3.229 1.862 1.121
H 2.059 3.101 0.643
H -2.961 -0.953 1.624
O 0.024 3.298 -0.941
H 2.128 2.292 -1.698
H -1.995 0.247 -0.350
H 3.711 3.156 0.020
C 1.370 0.666 -0.521
N -1.542 -2.203 0.647
C 0.787 -1.514 0.414
H -3.308 -1.330 -0.071
C -0.481 2.225 -1.212
H -1.795 1.253 -2.463
C -0.587 -1.258 0.281

Structure: CCc1ccc(N(C)C)cc1C(N)=O

18
C6H5F3O4
O -0.082 1.201 -2.183
H -0.939 1.666 0.772
H -3.572 0.198 1.164
O 2.014 -0.239 -1.311
C 3.207 -0.776 -0.886
H -2.984 -1.401 1.695
C 1.204 0.326 -0.375
F 3.795 -1.273 -1.954
F 3.993 0.144 -0.355
C -2.704 -0.373 1.491
O 1.440 0.421 0.791
O -1.099 -1.332 0.005
F 3.024 -1.743 -0.007
H -2.052 1.502 -0.596
C -1.631 -0.336 0.442
H -2.330 0.095 2.401
C -1.220 1.034 -0.072
C -0.064 0.887 -1.024

Structure: CC(=O)CC(=O)C(=O)OC(F)(F)F